## Geometry and vibrations, computed (gas phase, Å, at the energy minimum)

### C#CC/C=C/S[C@H](C=C)CF, C9H11FS

Harmonic vibrations (cm^-1): 23, 40, 54, 85, 118, 138, 166, 206, 214, 255, 300, 324, 342, 366, 425, 499, 620, 647, 658, 660, 758, 791, 848, 890, 914, 947, 956, 980, 1020, 1032, 1045, 1057, 1099, 1132, 1228, 1239, 1247, 1260, 1323, 1329, 1347, 1358, 1411, 1458, 1473, 1514, 1674, 1692, 2180, 3033, 3038, 3065, 3067, 3130, 3153, 3157, 3164, 3168, 3245, 3463
Zero-point energy: 108.7 kcal/mol
Entropy at 298.15 K (vibrations below 60 cm^-1 counted as 60): 477.8 J/(mol K)
Rotational constants (GHz): 1.493, 0.451, 0.389

22
C#CC/C=C/S[C@H](C=C)CF
C 1.05 1.71 3.63
C 1.85 1.30 2.83
C 2.80 0.80 1.84
C 2.18 0.05 0.70
C 0.88 -0.24 0.60
S 0.24 -1.24 -0.68
C -1.34 -0.38 -0.95
C -2.30 -1.21 -1.74
C -2.16 -2.49 -2.09
C -1.06 0.94 -1.63
F -2.24 1.67 -1.73
H 0.35 2.08 4.34
H 3.38 1.64 1.45
H 3.53 0.15 2.35
H 2.86 -0.27 -0.08
H 0.18 0.08 1.37
H -1.77 -0.18 0.04
H -3.19 -0.67 -2.06
H -2.91 -2.98 -2.68
H -1.29 -3.07 -1.79
H -0.35 1.54 -1.06
H -0.68 0.78 -2.64

### C#CC/C=C\S[C@H](C=C)CN, C9H13NS

Harmonic vibrations (cm^-1): 17, 42, 55, 81, 98, 121, 150, 183, 239, 260, 297, 321, 326, 376, 402, 469, 504, 585, 643, 654, 657, 691, 776, 806, 839, 880, 932, 942, 951, 960, 976, 1021, 1047, 1061, 1111, 1122, 1188, 1211, 1248, 1251, 1313, 1316, 1330, 1378, 1384, 1398, 1461, 1470, 1500, 1656, 1670, 1684, 2179, 3027, 3044, 3055, 3066, 3099, 3141, 3150, 3165, 3185, 3238, 3464, 3500, 3586
Zero-point energy: 124.3 kcal/mol
Entropy at 298.15 K (vibrations below 60 cm^-1 counted as 60): 486.9 J/(mol K)
Rotational constants (GHz): 2.099, 0.368, 0.337

24
C#CC/C=C\S[C@H](C=C)CN
C 0.96 -0.08 -5.45
C 1.21 -0.34 -4.30
C 1.50 -0.63 -2.90
C 1.36 0.58 -2.02
C 0.93 0.55 -0.76
S 0.51 -0.92 0.09
C -0.66 -0.25 1.33
C 0.03 0.70 2.25
C -0.31 1.98 2.39
C -1.24 -1.46 2.08
N -2.29 -1.13 3.03
H 0.75 0.15 -6.47
H 0.84 -1.42 -2.54
H 2.52 -1.02 -2.83
H 1.65 1.54 -2.45
H 0.87 1.46 -0.18
H -1.47 0.26 0.79
H 0.86 0.29 2.81
H -1.13 2.41 1.83
H 0.22 2.63 3.08
H -1.63 -2.17 1.36
H -0.43 -1.96 2.62
H -1.97 -0.43 3.69
H -3.09 -0.74 2.55

### C#CC/C=C/S[C@H](C=C)OC, C9H12OS

Harmonic vibrations (cm^-1): 5, 34, 53, 93, 117, 138, 159, 200, 222, 232, 278, 282, 324, 350, 403, 470, 562, 614, 626, 643, 655, 744, 772, 844, 914, 949, 954, 958, 973, 989, 1015, 1047, 1117, 1159, 1186, 1229, 1237, 1242, 1270, 1319, 1326, 1357, 1365, 1446, 1476, 1478, 1497, 1520, 1677, 1689, 2178, 2995, 3014, 3030, 3060, 3087, 3153, 3159, 3161, 3177, 3184, 3258, 3463
Zero-point energy: 116.0 kcal/mol
Entropy at 298.15 K (vibrations below 60 cm^-1 counted as 60): 481.7 J/(mol K)
Rotational constants (GHz): 1.252, 0.576, 0.511

23
C#CC/C=C/S[C@H](C=C)OC
C 2.06 2.85 -0.12
C 2.12 2.10 -1.06
C 2.18 1.19 -2.20
C 1.28 -0.01 -2.08
C 0.53 -0.29 -1.01
S -0.44 -1.74 -0.87
C -1.50 -1.24 0.55
C -2.28 -0.02 0.20
C -2.22 1.13 0.88
O -0.78 -1.03 1.72
C -0.22 -2.21 2.27
H 2.02 3.51 0.71
H 3.21 0.86 -2.34
H 1.91 1.74 -3.11
H 1.27 -0.68 -2.93
H 0.53 0.37 -0.14
H -2.17 -2.11 0.65
H -2.91 -0.12 -0.67
H -1.58 1.23 1.74
H -2.80 1.98 0.57
H 0.52 -2.64 1.59
H -1.00 -2.95 2.46
H 0.26 -1.93 3.20

### C#CC/C=C\S[C@H](C=C)OC, C9H12OS

Harmonic vibrations (cm^-1): 18, 38, 50, 84, 109, 139, 163, 178, 214, 233, 278, 320, 374, 406, 452, 502, 562, 584, 630, 643, 653, 692, 744, 800, 930, 951, 955, 960, 975, 989, 1016, 1047, 1117, 1160, 1186, 1209, 1230, 1254, 1269, 1316, 1321, 1365, 1380, 1446, 1470, 1478, 1498, 1520, 1662, 1689, 2178, 2997, 3016, 3029, 3070, 3088, 3154, 3162, 3172, 3185, 3191, 3259, 3464
Zero-point energy: 116.1 kcal/mol
Entropy at 298.15 K (vibrations below 60 cm^-1 counted as 60): 481.6 J/(mol K)
Rotational constants (GHz): 1.874, 0.436, 0.390

23
C#CC/C=C\S[C@H](C=C)OC
C 3.93 -0.98 -3.17
C 2.93 -0.38 -2.86
C 1.70 0.31 -2.47
C 0.69 -0.62 -1.85
C -0.08 -0.31 -0.80
S -0.08 1.26 -0.02
C -0.81 0.76 1.60
C 0.07 -0.24 2.27
C -0.34 -1.45 2.66
O -2.10 0.26 1.48
C -3.06 1.24 1.11
H 4.82 -1.49 -3.45
H 1.27 0.78 -3.36
H 1.94 1.11 -1.77
H 0.59 -1.60 -2.29
H -0.79 -1.01 -0.40
H -0.80 1.71 2.16
H 1.09 0.07 2.42
H 0.34 -2.13 3.14
H -1.37 -1.76 2.52
H -3.07 2.06 1.84
H -4.02 0.75 1.11
H -2.84 1.64 0.12

### C#CC/C=C\S[C@H](C=C)c1ccc(F)cc1, C14H13FS

Harmonic vibrations (cm^-1): 16, 30, 36, 57, 62, 91, 117, 154, 175, 190, 210, 260, 322, 349, 354, 393, 402, 422, 432, 502, 532, 539, 579, 638, 642, 652, 654, 704, 727, 763, 797, 813, 830, 851, 875, 934, 939, 953, 966, 968, 976, 978, 1011, 1034, 1048, 1110, 1146, 1178, 1194, 1211, 1241, 1255, 1268, 1285, 1316, 1318, 1324, 1350, 1381, 1446, 1462, 1471, 1551, 1644, 1656, 1658, 1682, 2178, 3031, 3073, 3073, 3143, 3162, 3165, 3182, 3185, 3186, 3216, 3217, 3239, 3465
Zero-point energy: 141.0 kcal/mol
Entropy at 298.15 K (vibrations below 60 cm^-1 counted as 60): 545.2 J/(mol K)
Rotational constants (GHz): 0.833, 0.198, 0.176

29
C#CC/C=C\S[C@H](C=C)c1ccc(F)cc1
C 4.09 3.61 -2.55
C 3.01 3.44 -2.05
C 1.69 3.22 -1.46
C 0.83 2.32 -2.31
C 0.02 1.37 -1.84
S -0.23 1.06 -0.14
C -0.52 -0.76 -0.18
C -1.74 -1.09 -0.98
C -1.70 -1.73 -2.15
C -0.62 -1.23 1.25
C 0.26 -2.20 1.73
C 0.17 -2.66 3.03
C -0.82 -2.14 3.85
F -0.92 -2.58 5.11
C -1.71 -1.17 3.41
C -1.60 -0.72 2.10
H 5.05 3.76 -2.98
H 1.20 4.18 -1.32
H 1.80 2.78 -0.46
H 0.88 2.48 -3.38
H -0.58 0.77 -2.52
H 0.36 -1.21 -0.65
H -2.68 -0.76 -0.57
H -0.76 -2.06 -2.58
H -2.60 -1.95 -2.70
H 1.02 -2.59 1.07
H 0.84 -3.41 3.42
H -2.46 -0.79 4.08
H -2.28 0.04 1.75